**Calculated acidities (isolated molecules, 298.15 K, ±0.5 kcal/mol)**

CC(=O)OCC#CCCc1ccccc1:

ion formed                  atom  deprotonation enthalpy (kcal/mol)
[CH2-]C(=O)OCC#CCCc1ccccc1  C     366.0

CC(=O)OCC#CCS:

ion formed          atom  deprotonation enthalpy (kcal/mol)
CC(=O)OCC#CC[S-]    S     346.3
[CH2-]C(=O)OCC#CCS  C     367.4

CC(C)(C)CC#CCC#N:

ion formed            atom  deprotonation enthalpy (kcal/mol)
CC(C)(C)CC#C[CH-]C#N  C     352.1